Enthalpies of isomers of C18H30F2N2, calculated (gas phase, 298.15 K, ±1.3 kJ/mol)

isomer,relative enthalpy (kJ/mol)
CC[C@H]1CCC[C@H](CC#CC2CCCCC2)N1C(F)(F)CN,0.0
CC[C@H]1CCC[C@@H](CC#CC2CCCCC2)N1C(F)(F)CN,8.2